## Calculated bonds broken and formed (gas phase, 298.15 K, bond dissociation enthalpies in kJ/mol, ±3 kJ/mol)

Cc1cccc(NC(=O)C[N+](=O)[O-])c1 + N (ammonia) -> Cc1cccc(NC(=O)CN)c1 + O=[NH+][O-]
Broken: C-N in Cc1cccc(NC(=O)C[N+](=O)[O-])c1 228.8, N-H in N (ammonia) 448.6
Formed: C-N in Cc1cccc(NC(=O)CN)c1 353.5, N-H in O=[NH+][O-] 294.5
ΔH = 677.4 - 648.0 = 29.4 kJ/mol